# Bond dissociation enthalpy by substituent (computed, gas phase, 298.15 K, ±0.5 kcal/mol)

substituent: molecule | product | bond dissociation enthalpy (kcal/mol)
carbamoyl: NC(=O)c1c[nH]c2cc(S)ccc12 | NC(=O)c1[c][nH]c2cc(S)ccc12 + [H] | 118.5
chloro: Sc1ccc2c(Cl)c[nH]c2c1 | Sc1ccc2c(Cl)[c][nH]c2c1 + [H] | 121.0
ethynyl: C#Cc1c[nH]c2cc(S)ccc12 | C#Cc1[c][nH]c2cc(S)ccc12 + [H] | 120.3
isopropyl: CC(C)c1c[nH]c2cc(S)ccc12 | CC(C)c1[c][nH]c2cc(S)ccc12 + [H] | 119.2
acetyl: CC(=O)c1c[nH]c2cc(S)ccc12 | CC(=O)c1[c][nH]c2cc(S)ccc12 + [H] | 118.9
acetoxy: CC(=O)Oc1c[nH]c2cc(S)ccc12 | CC(=O)Oc1[c][nH]c2cc(S)ccc12 + [H] | 120.1
hydroxymethyl: OCc1c[nH]c2cc(S)ccc12 | OCc1[c][nH]c2cc(S)ccc12 + [H] | 119.3
tert-butyl: CC(C)(C)c1c[nH]c2cc(S)ccc12 | CC(C)(C)c1[c][nH]c2cc(S)ccc12 + [H] | 118.8
mercapto: Sc1ccc2c(S)c[nH]c2c1 | Sc1ccc2c(S)[c][nH]c2c1 + [H] | 118.0
hydroxy: Oc1c[nH]c2cc(S)ccc12 | Oc1[c][nH]c2cc(S)ccc12 + [H] | 111.8
cyano: N#Cc1c[nH]c2cc(S)ccc12 | N#Cc1[c][nH]c2cc(S)ccc12 + [H] | 120.8
aminomethyl: NCc1c[nH]c2cc(S)ccc12 | NCc1[c][nH]c2cc(S)ccc12 + [H] | 119.2

nitro: COOc1ncccc1[N+](=O)[O-] | COOc1n[c]ccc1[N+](=O)[O-] + [H] | 108.5
methoxycarbonyl: COOc1ncccc1C(=O)OC | COOc1n[c]ccc1C(=O)OC + [H] | 107.9
ethyl: CCc1cccnc1OOC | CCc1cc[c]nc1OOC + [H] | 108.4
methyl: COOc1ncccc1C | COOc1n[c]ccc1C + [H] | 108.5
phenyl: COOc1ncccc1-c1ccccc1 | COOc1n[c]ccc1-c1ccccc1 + [H] | 108.3
formyl: COOc1ncccc1C=O | COOc1n[c]ccc1C=O + [H] | 108.1
carbamoyl: COOc1ncccc1C(N)=O | COOc1n[c]ccc1C(N)=O + [H] | 108.4
H: 2-methylperoxypyridine (COOc1ccccn1) | COOc1ccc[c]n1 + [H] | 108.0

bromo: Brc1cnc[nH]1 | Brc1cn[c][nH]1 + [H] | 116.7
difluoromethyl: FC(F)c1cnc[nH]1 | FC(F)c1cn[c][nH]1 + [H] | 117.3
4-methoxyphenyl: COc1ccc(-c2cnc[nH]2)cc1 | COc1ccc(-c2cn[c][nH]2)cc1 + [H] | 116.6
vinyl: C=Cc1cnc[nH]1 | C=Cc1cn[c][nH]1 + [H] | 116.7
methoxycarbonyl: COC(=O)c1cnc[nH]1 | COC(=O)c1cn[c][nH]1 + [H] | 117.4
cyanomethyl: N#CCc1cnc[nH]1 | N#CCc1cn[c][nH]1 + [H] | 117.1
2-oxopropyl: CC(=O)Cc1cnc[nH]1 | CC(=O)Cc1cn[c][nH]1 + [H] | 116.7
ethyl: CCc1cnc[nH]1 | CCc1cn[c][nH]1 + [H] | 116.3
4-cyanophenyl: N#Cc1ccc(-c2cnc[nH]2)cc1 | N#Cc1ccc(-c2cn[c][nH]2)cc1 + [H] | 117.0
4-methylphenyl: Cc1ccc(-c2cnc[nH]2)cc1 | Cc1ccc(-c2cn[c][nH]2)cc1 + [H] | 116.6
cyclobutyl: c1ncc(C2CCC2)[nH]1 | [c]1ncc(C2CCC2)[nH]1 + [H] | 116.3
trimethylsilyl: C[Si](C)(C)c1cnc[nH]1 | C[Si](C)(C)c1cn[c][nH]1 + [H] | 116.6